Calculated positions (Å), relaxed molecules. Atoms in no particular order

11
C4H5ClO
H 0.581 -0.335 1.800
H 1.511 0.972 1.008
C -0.548 0.690 0.282
C 0.245 -1.118 -0.865
C -0.858 -0.383 -0.704
H 0.438 -1.934 -1.541
Cl -0.359 2.293 -0.547
O 1.293 -0.769 -0.075
H -1.300 0.862 1.043
H -1.773 -0.471 -1.262
C 0.773 0.190 0.862

Bonds of each atom but hydrogen, with their lengths:
C3: C5 1.490, Cl7 1.815, H9 1.084, C11 1.527
C4: C5 1.335, H6 1.077, O8 1.358
C5: C3 1.490, C4 1.335, H10 1.075
Cl7: C3 1.815
O8: C4 1.358, C11 1.438
C11: H1 1.092, H2 1.085, C3 1.527, O8 1.438

Double bond: C4=C5

SMILES: Cl[C@H]1C=COC1

Atoms in the order of the SMILES: Cl7, C3, C5, C4, O8, C11

---

27
C13H14
H -4.552 -0.836 2.587
H 4.175 -1.355 -1.765
C -1.449 -1.444 0.611
C -0.931 3.355 0.374
H 2.075 -1.631 -3.045
H -0.087 -1.098 -2.009
C 0.823 -0.978 -1.434
C -1.296 0.951 -0.198
C 2.044 -1.278 -2.025
C -3.672 -1.011 2.021
C -2.675 -1.222 1.376
H -0.366 0.144 1.551
C -0.515 2.226 -0.199
H -0.330 4.252 0.357
C 3.225 -1.123 -1.306
H -1.489 0.635 -1.228
C 0.758 -0.518 -0.117
H 1.913 -0.007 1.612
H -1.710 -1.775 -0.397
C 3.174 -0.666 0.006
H -0.881 -2.253 1.071
H 4.086 -0.540 0.573
C 1.948 -0.368 0.592
H -1.891 3.407 0.873
C -0.566 -0.187 0.530
H -2.263 1.112 0.280
H 0.453 2.206 -0.688

Bonds of each atom but hydrogen, with their lengths:
C3: C11 1.462, H19 1.093, H21 1.090, C25 1.538
C4: C13 1.333, H14 1.080, H24 1.083
C7: H6 1.083, C9 1.389, C17 1.397
C8: C13 1.495, H16 1.095, C25 1.536, H26 1.091
C9: H5 1.080, C7 1.389, C15 1.391
C10: H1 1.061, C11 1.206
C11: C3 1.462, C10 1.206
C13: C4 1.333, C8 1.495, H27 1.085
C15: H2 1.080, C9 1.391, C20 1.390
C17: C7 1.397, C23 1.393, C25 1.510
C20: C15 1.390, H22 1.081, C23 1.391
C23: C17 1.393, H18 1.083, C20 1.391
C25: C3 1.538, C8 1.536, H12 1.092, C17 1.510

Double bond: C4=C13
Triple bond: C10#C11
Aromatic bonds: C7:C9, C7:C17, C9:C15, C15:C20, C17:C23, C20:C23

SMILES: C#CC[C@H](CC=C)c1ccccc1

Atoms in the order of the SMILES: C10, C11, C3, C25, C8, C13, C4, C17, C23, C20, C15, C9, C7

---

29
C9H16O4
H -1.575 1.480 1.223
O 0.509 -0.102 -3.078
H 2.979 -0.792 2.716
C 0.107 0.560 1.326
H -0.933 -1.966 -1.750
C 2.297 -0.560 1.899
H 0.464 -0.667 3.015
C -0.257 -0.541 0.344
H 0.622 1.358 0.774
H -2.251 -1.292 -3.810
H 0.482 1.713 3.763
H -2.600 -1.561 -1.358
C -1.656 -1.152 -1.727
H 0.186 0.809 -5.136
H 2.812 0.125 1.222
C -1.853 -0.559 -3.108
H -0.702 -1.392 0.871
H 2.103 -1.486 1.359
O -0.688 0.496 -4.874
C -1.212 -0.098 -0.733
C 1.376 1.238 3.370
C 1.025 0.081 2.444
O -1.065 1.081 1.935
H -2.555 0.273 -3.079
H 1.954 1.991 2.829
C -0.551 -0.045 -3.651
O -1.630 1.040 -0.813
H 1.983 0.889 4.205
H 0.626 -0.919 -0.177

Bonds of each atom but hydrogen, with their lengths:
O2: C26 1.206
C4: C8 1.520, H9 1.099, C22 1.524, O23 1.420
C6: H3 1.089, H15 1.092, H18 1.089, C22 1.525
C8: C4 1.520, H17 1.095, C20 1.506, H29 1.093
C13: H5 1.089, H12 1.093, C16 1.516, C20 1.515
C16: H10 1.090, C13 1.516, H24 1.089, C26 1.501
O19: H14 0.965, C26 1.344
C20: C8 1.506, C13 1.515, O27 1.215
C21: H11 1.086, C22 1.523, H25 1.093, H28 1.090
C22: C4 1.524, C6 1.525, H7 1.096, C21 1.523
O23: H1 0.962, C4 1.420
C26: O2 1.206, C16 1.501, O19 1.344
O27: C20 1.215

Double bonds: O2=C26, C20=O27

SMILES: CC(C)[C@H](O)CC(=O)CCC(=O)O

Atoms in the order of the SMILES: C6, C22, C21, C4, O23, C8, C20, O27, C13, C16, C26, O2, O19